**Reaction energies, calculated (gas phase, 298.15 K, ±0.7 kcal/mol)**

reaction: ΔH (kcal/mol)
C#Cc1nc(C(C)=NC)c[nH]1 + O -> C#Cc1nc(C(C)=O)c[nH]1 + CN: 0.5
C#Cc1nc(C(C)CCl)c[nH]1 + Cl -> C#Cc1nc(C(C)C)c[nH]1 + ClCl: 29.3
C#Cc1nc(C)c[nH]1 + FC(F)F -> C#Cc1nc(C(F)(F)F)c[nH]1 + C: -3.2
C#Cc1nc(C(=O)O)c[nH]1 + N -> C#Cc1nc(C(N)=O)c[nH]1 + O: -4.0
C#Cc1nc(CCl)c[nH]1 + Cl -> C#Cc1nc(C)c[nH]1 + ClCl: 26.0
C#C + C=Cc1c[nH]c(C)n1 -> C#Cc1nc(C=C)c[nH]1 + C: -4.5
C#Cc1nc(Cl)c(Cl)[nH]1 + Cl -> C#Cc1nc(Cl)c[nH]1 + ClCl: 24.9
C#Cc1nc(F)c(Cl)[nH]1 + Cl -> C#Cc1nc(F)c[nH]1 + ClCl: 23.9
C#Cc1nc(N(C)CCl)c[nH]1 + Cl -> C#Cc1nc(N(C)C)c[nH]1 + ClCl: 33.8
C#Cc1nc(N)c[nH]1 + CC(=O)O -> C#Cc1nc(NC(C)=O)c[nH]1 + O: -5.6
C#Cc1nc(O)c([N+](=O)[O-])[nH]1 + O -> C#Cc1nc(O)c[nH]1 + O[N+](=O)[O-]: 30.0